**Enthalpies of isomers, calculated (isolated molecules, 298.15 K, ±2 kJ/mol)**

C9H9FO2S:

isomer	relative enthalpy (kJ/mol)
O=C(O)CSCc1ccc(F)cc1	0
CSc1cccc(C(=O)OCF)c1	25
CSCOC(=O)c1cccc(F)c1	39
O=C(CF)CCC(=O)c1cccs1	82

C6H8O4:

isomer	relative enthalpy (kJ/mol)
C[C@H](O)/C=C/C(=O)C(=O)O	0
O=CC(=O)/C=C/[C@H](O)CO	107